Conformers, computed (gas phase, atoms numbered as in the SMILES, hydrogens last, from a machine-learned potential, ±0.4 kJ/mol):

C=C[C@H](N/C=C\O)C(=O)O

{"conformer": "1", "shape": "C1-C2-C3-N4 7°; C2-C3-N4-C5 117°; C3-N4-C5-C6 -62°; C5-C6-O7-H18 -11°; C2-C3-C8-O9 120°; hydrogen bond N4-H···O9 2.17 Å", "delta_e_kj_per_mol": 0.00}
{"conformer": "2", "shape": "C1-C2-C3-N4 8°; C2-C3-N4-C5 82°; C3-N4-C5-C6 148°; C5-C6-O7-H18 -173°; C2-C3-C8-O9 130°", "delta_e_kj_per_mol": 3.48}
{"conformer": "3", "shape": "C1-C2-C3-N4 8°; C2-C3-N4-C5 164°; C3-N4-C5-C6 -141°; C5-C6-O7-H18 173°; C2-C3-C8-O9 -80°", "delta_e_kj_per_mol": 3.74}
{"conformer": "4", "shape": "C1-C2-C3-N4 -118°; C2-C3-N4-C5 127°; C3-N4-C5-C6 -74°; C5-C6-O7-H18 -9°; C2-C3-C8-O9 111°; hydrogen bond N4-H···O9 2.21 Å", "delta_e_kj_per_mol": 4.52}
{"conformer": "5", "shape": "C1-C2-C3-N4 -19°; C2-C3-N4-C5 -54°; C3-N4-C5-C6 143°; C5-C6-O7-H18 -177°; C2-C3-C8-O9 -27°", "delta_e_kj_per_mol": 5.74}

C=C[C@H](N/C=C\O)OC(F)(F)F

{"conformer": "1", "shape": "C1-C2-C3-N4 136°; C2-C3-N4-C5 -59°; C3-N4-C5-C6 125°; C5-C6-O7-H20 0°; C2-C3-O8-C9 -144°", "delta_e_kj_per_mol": 0.00}
{"conformer": "2", "shape": "C1-C2-C3-N4 -124°; C2-C3-N4-C5 177°; C3-N4-C5-C6 -122°; C5-C6-O7-H20 1°; C2-C3-O8-C9 -103°", "delta_e_kj_per_mol": 2.79}
{"conformer": "3", "shape": "C1-C2-C3-N4 124°; C2-C3-N4-C5 173°; C3-N4-C5-C6 149°; C5-C6-O7-H20 -168°; C2-C3-O8-C9 -112°", "delta_e_kj_per_mol": 4.41}
{"conformer": "4", "shape": "C1-C2-C3-N4 -123°; C2-C3-N4-C5 160°; C3-N4-C5-C6 100°; C5-C6-O7-H20 -3°; C2-C3-O8-C9 -103°", "delta_e_kj_per_mol": 9.60}
{"conformer": "5", "shape": "C1-C2-C3-N4 -14°; C2-C3-N4-C5 172°; C3-N4-C5-C6 150°; C5-C6-O7-H20 -163°; C2-C3-O8-C9 54°", "delta_e_kj_per_mol": 11.23}

C=C[C@H](N/C=C\OC(C)=O)C(=O)O

{"conformer": "1", "shape": "C1-C2-C3-N4 -123°; C2-C3-N4-C5 56°; C3-N4-C5-C6 -152°; C5-C6-O7-C8 178°; C6-O7-C8-C9 178°", "delta_e_kj_per_mol": 0.00}
{"conformer": "2", "shape": "C1-C2-C3-N4 -11°; C2-C3-N4-C5 88°; C3-N4-C5-C6 -142°; C5-C6-O7-C8 178°; C6-O7-C8-C9 180°", "delta_e_kj_per_mol": 0.02}
{"conformer": "3", "shape": "C1-C2-C3-N4 -129°; C2-C3-N4-C5 169°; C3-N4-C5-C6 142°; C5-C6-O7-C8 -175°; C6-O7-C8-C9 179°", "delta_e_kj_per_mol": 3.00}
{"conformer": "4", "shape": "C1-C2-C3-N4 -17°; C2-C3-N4-C5 -72°; C3-N4-C5-C6 -146°; C5-C6-O7-C8 176°; C6-O7-C8-C9 179°", "delta_e_kj_per_mol": 5.16}
{"conformer": "5", "shape": "C1-C2-C3-N4 -17°; C2-C3-N4-C5 -54°; C3-N4-C5-C6 151°; C5-C6-O7-C8 180°; C6-O7-C8-C9 179°", "delta_e_kj_per_mol": 5.63}